# Calculated conformers (gas phase, atoms numbered as in the SMILES, hydrogens last, from a machine-learned potential, ±0.4 kJ/mol)

## C=Cc1cc2ccc(OC(C)=O)cc2o1

| conformer | shape | relative energy (kJ/mol) |
| --- | --- | --- |
| 1 | C1-C2-C3-C4 180°; C7-C8-O9-C10 68°; C8-O9-C10-C11 -180° | 0.00 |
| 2 | C1-C2-C3-C4 1°; C7-C8-O9-C10 -69°; C8-O9-C10-C11 180° | 7.02 |
| 3 | C1-C2-C3-C4 1°; C7-C8-O9-C10 124°; C8-O9-C10-C11 -177° | 7.16 |
| 4 | C1-C2-C3-C4 -180°; C7-C8-O9-C10 92°; C8-O9-C10-C11 0° | 15.00 |

## C=Cc1cc2ccc([N+](=O)[O-])cc2o1

| conformer | shape | relative energy (kJ/mol) |
| --- | --- | --- |
| 1 | C1-C2-C3-C4 180°; C7-C8-N9-O10 -180° | 0.00 |
| 2 | C1-C2-C3-C4 0°; C7-C8-N9-O10 0° | 6.61 |

## C=Cc1ccc2cc(-c3ccccc3)oc2c1

| conformer | shape | relative energy (kJ/mol) |
| --- | --- | --- |
| 1 | C1-C2-C3-C4 0°; C7-C8-C9-C10 0° | 0.00 |
| 2 | C1-C2-C3-C4 -176°; C7-C8-C9-C10 177° | 0.37 |

## C=Cc1ccc2cc(C(C)=O)oc2c1

| conformer | shape | relative energy (kJ/mol) |
| --- | --- | --- |
| 1 | C1-C2-C3-C4 11°; C7-C8-C9-C10 -179° | 0.00 |
| 2 | C1-C2-C3-C4 172°; C7-C8-C9-C10 179° | 0.68 |
| 3 | C1-C2-C3-C4 1°; C7-C8-C9-C10 0° | 5.39 |
| 4 | C1-C2-C3-C4 169°; C7-C8-C9-C10 -1° | 6.21 |

## C=Cc1ccc2cc(F)oc2c1

| conformer | shape | relative energy (kJ/mol) |
| --- | --- | --- |
| 1 | C1-C2-C3-C4 177° | 0.00 |
| 2 | C1-C2-C3-C4 1° | 0.03 |

## C=Cc1ccc2cc(O)oc2c1

| conformer | shape | relative energy (kJ/mol) |
| --- | --- | --- |
| 1 | C1-C2-C3-C4 -178°; C7-C8-O9-H19 -179° | 0.00 |
| 2 | C1-C2-C3-C4 3°; C7-C8-O9-H19 180° | 0.31 |
| 3 | C1-C2-C3-C4 -176°; C7-C8-O9-H19 0° | 4.00 |
| 4 | C1-C2-C3-C4 3°; C7-C8-O9-H19 -1° | 4.26 |